# Computed geometry (gas phase, Å, at the energy minimum)

24
C10H11NOS
H -2.5306 -3.4720 1.5569
S -2.5086 -2.4238 2.3901
C -0.9028 0.2599 -1.2089
C 0.5353 -2.7084 0.6232
H 1.4219 4.1456 -0.8703
H 0.5457 -3.3144 2.7154
C 0.8996 0.3247 0.3680
O 1.3770 -3.2615 -0.0278
C 0.9633 3.5433 -1.6523
C -0.1907 -0.3516 -0.1817
H 1.6922 3.4346 -2.4564
C -0.8968 -1.8096 1.8660
H 1.4765 -0.1377 1.1602
N 0.2212 -2.7356 1.9582
C 0.5478 2.1985 -1.1272
H 2.1068 2.0908 0.3432
H -1.1062 1.9782 -2.4725
C -0.5965 -1.6929 0.3391
H -1.3890 -2.1293 -0.2664
C 1.2592 1.5815 -0.0968
C -0.5374 1.5188 -1.6743
H -1.7509 -0.2501 -1.6472
H 0.1103 4.0897 -2.0507
H -0.7475 -0.8789 2.4121
SMILES: Cc1ccc([C@H]2C(=O)N[C@@H]2S)cc1

33
C14H17NO
H 1.2092 1.1846 0.1338
H -0.4325 -1.6891 1.9121
C 0.8154 -0.7605 -0.8409
H -3.9891 0.9585 4.3631
H 2.5160 1.6679 -2.2465
C 0.8225 0.1970 0.3953
C -1.1556 1.5259 1.1689
C -2.8939 0.5690 2.5576
H 3.5851 -0.3469 -4.1089
C -0.4476 0.3282 1.1798
C 1.9510 -1.5050 -0.1177
H 2.1112 -1.9728 -2.9176
C 2.5136 0.5842 -2.3450
H -0.7597 2.3753 0.6261
H -4.7431 -0.2297 3.3085
C 1.5995 -1.1013 -3.3233
H -2.5723 -1.4786 3.1113
C -4.1814 0.7027 3.3204
H -0.0965 -1.3566 -0.8916
C -0.9731 -0.7517 1.8895
H 2.1738 0.6512 -4.5049
C -2.3653 1.6431 1.8464
H -2.9024 2.5824 1.8232
H 0.3479 0.4869 -2.5134
H 2.4305 -0.5825 1.7844
C 2.6083 -0.0185 -3.7643
H -4.8082 1.4853 2.8973
H 0.8399 -1.4190 -4.0343
C 1.1647 -0.1569 -2.1781
N 1.8513 -0.6765 0.9661
C -2.1784 -0.6299 2.5669
H 3.2763 0.1600 -1.6905
O 2.6829 -2.4265 -0.3737
SMILES: Cc1ccc([C@H]2NC(=O)[C@@H]2C2CCC2)cc1

27
C11H10F3NO2
H -0.0773 -1.1323 -2.0153
O 0.2675 0.3381 -3.4431
H -0.9048 -0.0239 4.8236
F -1.8572 -0.3270 -3.4658
F -1.2278 1.4179 -4.5598
C -0.9775 1.0411 1.9834
N 2.4538 -0.2287 -1.2707
H -0.4275 2.1825 0.2525
C 0.6389 -0.9515 0.9387
H -1.7575 -1.4155 4.1672
F -1.3471 1.4660 -2.4066
H 3.3305 -0.1655 -0.7804
C -0.3101 1.2456 0.7819
H 1.2211 1.5211 -1.3301
C 0.5042 0.2508 0.2470
C -1.0221 0.7132 -3.4667
C -0.0288 -1.1499 2.1406
C -0.8450 -0.1575 2.6830
C 2.1003 -0.9116 -2.3997
O 2.6882 -1.6324 -3.1545
H -2.4682 0.1958 4.0474
H 1.2713 -1.7336 0.5391
C 1.1754 0.4623 -1.0757
C 0.6578 -0.3764 -2.2869
H 0.0849 -2.0897 2.6652
C -1.5355 -0.3631 4.0010
H -1.6077 1.8242 2.3845
SMILES: Cc1ccc([C@H]2NC(=O)[C@@H]2OC(F)(F)F)cc1